Tautomeric equilibria (calculated, gas phase, 298.15 K, from a machine-learned potential, ±1.7 kJ/mol)

tautomer A: tautomer B | ΔH (A to B) (kJ/mol) | ΔG (A to B) (kJ/mol) | B at equilibrium (%)
NC1COC(=[N+]([O-])O)C1: NC1COC([N+](=O)[O-])C1 | -61.7 | -59.7 | >99
NC1C=C([NH+]([O-])O)OC1: NC1COC([N+](=O)[O-])C1 | -152.8 | -148.7 | >99